Geometry, computed (gas phase, Å, at the energy minimum):

28
C12H13NO2
C -2.6911 -0.2682 2.6707
H 1.4281 1.8348 -1.4952
H 0.7515 -1.7797 1.8452
H 3.6303 0.7866 -4.8028
H 1.1919 -1.5732 -0.3230
C -0.0634 0.1086 0.0051
C 2.1361 1.3411 -3.4418
H -2.6259 -2.6151 4.9347
H -0.3801 1.0726 -0.3695
C 3.0466 0.4989 -3.9385
C 1.2674 1.0669 -2.2578
H -0.4850 -2.5666 3.7987
C -0.2258 -1.3627 2.0479
H 3.2203 -0.4706 -3.4985
H -2.4218 0.9400 0.9306
C -0.7513 -0.3750 1.2080
O 1.1500 3.4771 -3.7087
H 0.2150 1.1221 -2.5518
C 0.8809 -0.5881 -0.6393
C -2.1684 -1.2708 3.4863
H 2.5987 2.8412 -4.9620
H -3.6489 0.1743 2.9131
H -3.8304 -1.5186 4.6215
C -1.9912 0.1670 1.5543
C 1.9503 2.6508 -4.0893
N -2.8363 -1.6741 4.6469
C -0.9208 -1.8082 3.1609
O 1.5733 -0.2113 -1.7455
SMILES: C=C(C=O)CO/C=C/c1ccc(N)cc1

40
C14H24OS
C -1.9124 -0.5549 -1.0453
C 0.5364 -3.1654 -0.6118
H -1.3646 -0.0150 -3.0622
H 0.4872 1.3077 -1.4586
H -1.5008 0.5963 0.6700
C -0.9316 0.2785 -0.2092
C -1.5103 -0.9226 -2.4721
C 0.3083 -0.4836 0.3032
H 1.0177 -0.5687 -0.5215
H 1.5588 -2.8631 -0.8483
H -0.2079 -2.0413 -3.7186
H 0.3147 3.4992 -0.6732
C -0.3467 2.8064 -0.1477
H 0.6116 -0.9356 3.2870
H 1.9019 2.8428 3.2383
H 0.4101 3.5943 1.6834
H 0.6261 -1.2688 -2.4055
H 2.1360 1.9409 0.7019
H 2.0251 -0.3211 1.5177
H 0.0451 -3.9403 -2.5120
C -0.3232 -3.1363 -1.8700
H 0.5858 -4.1837 -0.2235
C 1.3674 1.6984 1.4401
H -0.6533 2.2394 1.9102
H -1.1682 1.7287 -1.7951
S -0.0109 -2.2111 0.8232
O 1.0074 1.0557 3.6636
H 2.9186 1.4164 2.9367
C 0.4170 0.0415 2.8484
H -2.8347 0.0288 -1.1138
H -0.6656 0.1960 2.8177
H -2.3649 -1.4358 -2.9218
C -0.4713 1.5288 -0.9792
H -1.3213 3.2975 -0.0974
C 1.0574 0.1864 1.4646
H -2.1644 -1.4598 -0.4912
C 0.1539 2.6129 1.2781
C 1.9040 1.8214 2.8608
C -0.2855 -1.8168 -2.6533
H -1.3531 -3.3942 -1.6133
SMILES: C1CCS[C@H]2[C@H](CC1)CCC[C@H]1COC[C@H]12

40
C14H24OS
H 1.2254 0.2838 -0.3171
H -0.3431 -3.6595 -0.5571
C -0.1004 -2.6029 -0.6793
C 0.1482 1.4455 -2.7303
C 0.4582 2.3892 2.9392
H -1.4386 -2.3293 0.9935
S -0.0092 2.2586 0.1260
H 1.1797 1.7338 -2.4982
C 0.3488 -0.8711 -2.4980
H -1.9722 -1.5841 -0.4883
O 0.0642 0.9072 -4.0440
H -1.4590 0.1211 0.9927
H -1.1097 1.6287 4.1558
H -1.1910 -2.3567 -2.5034
H 1.8653 1.6259 1.4436
H -1.4401 1.5484 2.4459
H 1.3123 -0.2518 1.7698
H -0.4728 2.3368 -2.6893
C -1.0876 -1.7604 0.1291
C -0.1547 -2.2622 -2.1638
H -1.1648 -0.6678 3.4779
H -1.3942 0.2471 -1.8440
C 0.1578 -0.5122 -3.9685
H 1.2551 2.2502 3.6768
C -0.5671 -0.4256 0.6799
C 0.3140 -0.6583 1.9279
H 0.0461 3.3842 3.1178
H 0.4605 -1.7324 2.0655
C 1.1090 2.4003 1.5503
H 1.4184 -0.8216 -2.2624
H -0.7693 -0.9460 -4.3548
H 1.6222 3.3517 1.4126
H 0.9850 -0.8587 -4.5904
C -0.3039 0.3293 -1.7904
H 0.9177 -2.4751 -0.2984
C 0.1502 0.4894 -0.3373
H 0.4276 -2.9891 -2.7363
C -0.2708 -0.0915 3.2222
C -0.6602 1.3837 3.1910
H 0.4429 -0.2586 4.0338
SMILES: C1CCS[C@H]2[C@H](CC1)CCC[C@H]1COC[C@@H]12

26
C11H11FO3
O 3.5002 3.9159 2.4087
C -0.5159 0.4004 0.1764
H 0.9408 1.3108 -1.1148
O -0.2447 -2.7753 -2.4805
H 1.0480 -0.6240 -2.6671
C -1.2280 -1.8256 -0.4709
C -0.5806 1.5818 1.1170
H -2.0784 -3.7278 -2.2875
C 1.4794 2.8550 1.7409
H -0.7531 -4.4144 -1.3142
H 1.1775 3.7071 1.1527
H -1.9517 -0.7698 1.2470
C 2.7630 2.9874 2.4340
H -1.6293 2.6166 -0.1410
H -0.7612 -4.6189 -3.0794
H -1.8417 -2.6902 -0.2735
O -0.8869 2.7896 0.4413
C 0.3333 0.4334 -0.9360
C 0.3976 -0.6375 -1.8045
C 0.7237 1.7582 1.8276
C -1.0097 -3.9464 -2.2659
F 3.0816 1.8934 3.1664
C -0.3826 -1.7764 -1.5734
H 1.0492 0.9187 2.4275
H -1.3432 1.3680 1.8761
C -1.2874 -0.7300 0.3929
SMILES: COc1ccc([C@H](O)/C=C/C(=O)F)cc1

26
C11H11FO3
C -0.7017 -1.2686 0.8277
O 2.5608 -2.5916 0.0288
H 4.4625 -3.0069 -0.4550
C -1.7953 2.8576 -1.6176
H 3.7874 -1.6169 -1.3324
H -3.4552 1.5570 -2.1132
H -1.8508 0.6686 2.7744
C -1.6834 1.0608 0.8790
O -0.8182 3.1973 -1.0341
H 2.7352 0.1130 -0.2633
C 1.7804 -0.2877 0.0388
H 0.8588 1.6466 0.1235
H -3.3671 0.1648 -0.1667
O -2.4518 0.7131 2.0271
H -1.6624 -1.6501 1.1464
H 4.2586 -1.4504 0.3771
C -2.6464 0.9686 -0.2655
C 1.5945 -1.6554 0.2131
F -2.2041 3.5534 -2.7018
C 3.8362 -2.1258 -0.3685
C 0.7151 0.5840 0.2645
C -0.5282 0.1093 0.6585
H 0.2271 -3.2087 0.7454
C 0.3467 -2.1432 0.6113
C -2.7032 1.7361 -1.3605
H -1.2955 2.0750 0.9632
SMILES: COc1ccc([C@H](O)/C=C\C(=O)F)cc1

21
C7H7N3O2S2
H 4.2305 0.7452 2.1801
H -0.2358 2.7617 -0.0519
C 1.5796 2.2683 0.9834
H 3.9452 2.4150 2.0645
N -0.8805 0.1440 -0.7547
H -3.5637 -0.5342 -1.2324
C 2.4489 1.2155 1.3735
C 0.4451 1.9856 0.2659
N 2.2291 -0.0619 1.0848
C -3.4705 -1.6000 -1.0472
C -0.7666 -1.1425 -0.8399
S -1.9368 -2.1443 -1.7183
H -3.4926 -1.8269 0.0145
S 0.6014 -1.8953 -0.0852
N 3.5587 1.4915 2.1327
H 1.8200 3.2837 1.2641
C 1.1151 -0.3109 0.3962
H -4.2383 -2.1578 -1.5792
O -1.8982 -1.7890 -3.1008
O -1.6800 -3.4907 -1.3036
C 0.1892 0.6430 -0.0465
SMILES: CS(=O)(=O)c1nc2ccc(N)nc2s1